## Calculated geometry (isolated molecules, Å, at the energy minimum)

### C[S@](=O)/C=C/C=C/C=C\[C@H]1CO1, C9H12O2S

Rotational constants (GHz): 2.482, 0.205, 0.197

24
C[S@](=O)/C=C/C=C/C=C\[C@H]1CO1 C9H12O2S
H -4.4977 -2.9475 -1.3637
H -3.7186 -1.0228 1.8193
H 1.5580 0.0178 -1.1013
C 4.3958 2.6186 -0.8105
C 2.8970 0.7362 0.3142
H -2.7523 -1.1866 -1.1303
C -2.9679 -0.9455 1.0424
C -0.6262 -0.3374 0.4518
H 3.4578 3.0756 -1.1173
H 4.6660 2.9115 0.2027
H 0.7418 0.3433 1.8980
H -4.8629 -2.8405 0.4355
H 3.1581 0.9994 1.3325
O 3.6072 0.5189 -2.2035
C 1.6963 0.2724 -0.0550
H 5.1952 2.8755 -1.5009
C 0.5841 0.1016 0.8520
C -1.7386 -0.5044 1.3620
C -4.4624 -2.3658 -0.4518
S 4.1983 0.8310 -0.8828
C -3.4271 -1.3379 -0.2982
H -0.7661 -0.5741 -0.5960
H -1.5458 -0.2512 2.3981
O -4.7898 -0.9882 -0.5973

### C[S@](=O)/C=C/C=C\C=C/[C@@H]1CO1, C9H12O2S

Rotational constants (GHz): 2.678, 0.239, 0.229

24
C[S@](=O)/C=C/C=C\C=C/[C@@H]1CO1 C9H12O2S
C 1.2404 3.6977 -0.7502
H 0.7002 -1.4628 0.3542
C 0.2373 4.5837 -0.1448
H -1.1213 -5.3140 2.1672
C -1.4072 -4.4676 1.5478
H 1.5248 0.4349 0.4083
C -0.7587 -2.7382 -0.3586
H -2.2757 -4.7219 0.9423
O -0.0615 3.8254 -1.3169
H -1.5961 -3.5876 2.1586
H 2.5618 2.5122 0.4654
H -1.6284 -2.9528 -0.9686
C -0.1474 0.8787 -0.9025
C 1.0476 1.2255 -0.1560
H -0.6267 1.6710 -1.4570
H -1.5761 -0.5011 -1.5570
O 1.0722 -3.5847 1.3209
H 0.3062 5.6525 -0.2976
H 2.0165 4.1781 -1.3384
C -0.1823 -1.5326 -0.2709
S -0.0131 -4.1164 0.4652
C 1.6453 2.4289 -0.1083
H -0.2708 4.2505 0.7508
C -0.6871 -0.3596 -0.9538

### COC(=O)c1c(NO)ccc([C@H](CO)OC)c1CN, C12H18N2O5

Rotational constants (GHz): 0.524, 0.253, 0.197

37
COC(=O)c1c(NO)ccc([C@H](CO)OC)c1CN C12H18N2O5
H -1.2941 1.3313 -3.3889
C 1.3659 2.9389 -1.0624
N -1.3203 -0.9665 3.2640
C -1.7551 1.9079 -2.5835
C 0.2842 1.9312 -1.4048
H -2.0903 1.4879 2.5674
O 0.4023 -3.0228 0.4678
H -0.5452 -1.4561 3.6923
N 0.7674 -1.2837 -2.0512
H 1.4602 -1.6233 -2.7060
C -0.8953 -0.2306 2.1427
H -1.4322 2.6722 0.4961
H -2.2382 1.2151 -1.8908
H 2.0972 0.0632 -1.1996
C 0.8526 -4.3604 0.7236
C 0.4003 -0.1383 0.0735
H 0.9839 3.6051 -0.2814
H 2.0453 -1.4519 -0.3322
H 1.8940 -4.3546 1.0346
C -1.4075 1.0327 1.8690
H -2.7764 -0.4860 4.3562
H 0.6395 1.2630 -2.1929
C 1.4263 -0.7289 -0.8680
O -0.7904 2.7041 -1.9212
H 0.2493 -4.8163 1.5033
H 0.2106 -2.0800 -1.7685
C -0.0091 -0.8268 1.2250
C 0.4641 -2.2037 1.5289
O -1.8886 -0.1337 4.2615
C -1.0250 1.6936 0.7126
H 2.2437 2.4262 -0.6720
C -0.1256 1.1318 -0.1880
O 1.7749 3.6644 -2.2016
H 0.7338 -4.8892 -0.2148
H -2.4977 2.5853 -2.9950
H 0.9666 3.9814 -2.6145
O 0.8289 -2.5825 2.6189

### C[C@H](C#N)n1nc(C(=O)O)nc1OC(F)(F)F, C7H5F3N4O3

Rotational constants (GHz): 0.491, 0.400, 0.252

22
C[C@H](C#N)n1nc(C(=O)O)nc1OC(F)(F)F C7H5F3N4O3
H 0.6826 2.9742 0.7635
N 1.0486 0.4407 -0.9472
F -2.1877 -2.7178 0.5621
H 2.2811 2.2645 0.4888
O 1.5548 -0.0072 -3.7521
C -2.5764 -1.5140 0.9294
F -3.4205 -1.0408 0.0336
C 1.4526 2.3339 1.1865
O -0.2580 -1.3058 -3.8090
F -3.1751 -1.5841 2.0969
N -0.7955 -0.8639 -1.1780
H -0.9245 -1.5839 -3.1650
H 0.0223 1.0160 2.1286
O -1.5022 -0.6684 1.1071
C 1.8689 0.0593 2.0729
N 2.6467 -0.6313 2.5756
C 0.6223 -0.5023 -3.1946
C 0.8742 0.9522 1.4529
C 0.3106 -0.2930 -1.7508
N 0.3734 0.3502 0.2253
C -0.7003 -0.4381 0.0501
H 1.8022 2.7596 2.1234

### FC(F)(F)/C=C\c1ccc(C(F)(F)F)cc1, C10H6F6

Rotational constants (GHz): 1.354, 0.220, 0.207

22
FC(F)(F)/C=C\c1ccc(C(F)(F)F)cc1 C10H6F6
C 1.5279 0.5840 -0.0925
C 2.0083 -0.5392 0.5614
F -3.0022 1.5874 -3.1434
F 2.1304 -2.2535 3.1269
C 0.1552 0.8441 -0.1551
C -2.4064 1.2269 -2.0012
C -1.3731 2.2421 -1.6282
F 0.7112 -3.5244 2.1267
F -3.3768 1.1233 -1.0762
C -0.2899 2.0516 -0.8684
H 0.3731 2.9039 -0.7731
H -1.5540 3.2130 -2.0651
F -1.9095 0.0026 -2.1846
C 1.6485 -2.5956 1.9229
H 3.0685 -0.7450 0.5879
C -0.2495 -1.1432 1.1595
H -0.9370 -1.8121 1.6549
H 2.2205 1.2608 -0.5744
C -0.7263 -0.0229 0.4923
F 2.6532 -3.1785 1.2585
C 1.1145 -1.4048 1.1838
H -1.7865 0.1794 0.4872

### C#C/N=C/C=C/c1ccc(OC)cc1, C12H11NO

Rotational constants (GHz): 4.289, 0.196, 0.187

25
C#C/N=C/C=C/c1ccc(OC)cc1 C12H11NO
H -2.1745 -4.4204 1.7092
C -1.7269 -4.0715 2.6410
C 0.9732 -0.6944 0.6245
C -1.3905 -0.6710 0.2318
C -1.5499 -1.8059 1.0233
H -1.5462 -4.9165 3.2959
C -0.1414 -0.0921 0.0168
C -0.4319 -2.3819 1.6170
H 1.9865 6.5672 -4.3179
N 2.0820 3.6376 -2.2138
H -2.2637 -0.2255 -0.2271
C 1.9771 4.7176 -3.0029
H -2.4036 -3.3690 3.1295
H -2.5353 -2.2211 1.1642
O -0.4613 -3.4813 2.4082
C 1.0681 1.8012 -1.1020
H 0.0412 3.2627 -2.3433
H -0.9822 1.4450 -1.2423
C 0.8330 -1.8181 1.4098
C 1.0136 2.9675 -1.9439
H 1.6875 -2.2838 1.8790
C 1.9878 5.7039 -3.7021
H 1.9602 -0.2783 0.4795
C -0.0453 1.0983 -0.8161
H 2.0424 1.5299 -0.7182